Bond lengths and angles (calculated, gas phase, atoms numbered as in the SMILES, hydrogens last)

O/N=C\c1ccccc1Sc1ncnc(O)n1:

bond: length (Å)
O1-N2: 1.411
N2=C3: 1.278
C3-C4: 1.474
C4:C5: 1.395
C5:C6: 1.389
C6:C7: 1.390
C7:C8: 1.389
C8:C9: 1.393
C9-S10: 1.772
S10-C11: 1.756
C11:N12: 1.335
N12:C13: 1.332
C13:N14: 1.331
N14:C15: 1.328
C15-O16: 1.325
C15:N17: 1.331
C9:C4: 1.402
N17:C11: 1.322

angle: value (degrees)
O1-N2-C3: 112.6
N2-C3-C4: 128.9
C3-C4-C5: 120.5
C3-C4-C9: 120.6
C5-C4-C9: 118.8
C4-C5-C6: 120.7
C5-C6-C7: 120.1
C6-C7-C8: 119.8
C7-C8-C9: 120.2
C8-C9-S10: 117.2
C8-C9-C4: 120.3
S10-C9-C4: 122.5
C9-S10-C11: 101.8
S10-C11-N12: 114.7

O/N=C/c1cccnc1:

bond: length (Å)
O1-N2: 1.396
N2=C3: 1.277
C3-C4: 1.461
C4:C5: 1.397
C5:C6: 1.383
C6:C7: 1.394
C7:N8: 1.333
N8:C9: 1.334
C9:C4: 1.394

angle: value (degrees)
O1-N2-C3: 110.5
N2-C3-C4: 120.5
C3-C4-C5: 123.0
C3-C4-C9: 119.1
C5-C4-C9: 117.9
C4-C5-C6: 118.5
C5-C6-C7: 118.9
C6-C7-N8: 123.6
C7-N8-C9: 116.9
N8-C9-C4: 124.2

O/N=C/c1cccnn1:

bond: length (Å)
O1-N2: 1.391
N2=C3: 1.276
C3-C4: 1.465
C4:C5: 1.401
C5:C6: 1.372
C6:C7: 1.397
C7:N8: 1.328
N8:N9: 1.332
N9:C4: 1.335

angle: value (degrees)
O1-N2-C3: 110.7
N2-C3-C4: 119.5
C3-C4-C5: 122.8
C3-C4-N9: 114.0
C5-C4-N9: 123.2
C4-C5-C6: 116.8
C5-C6-C7: 117.3
C6-C7-N8: 123.7
C7-N8-N9: 119.2
N8-N9-C4: 119.8

O/N=C\c1ccnc(CO[C@@H]2CSc3scnc32)c1Br:

bond: length (Å)
O1-N2: 1.395
N2=C3: 1.280
C3-C4: 1.472
C4:C5: 1.397
C5:C6: 1.384
C6:N7: 1.335
N7:C8: 1.334
C8-C9: 1.499
C9-O10: 1.421
O10-C11: 1.420
C11-C12: 1.528
C12-S13: 1.838
S13-C14: 1.737
C14:S15: 1.706
S15:C16: 1.739
C16:N17: 1.301
N17:C18: 1.369
C8:C19: 1.400
C19-Br20: 1.891
C19:C4: 1.397
C18-C11: 1.500
C18:C14: 1.366

angle: value (degrees)
O1-N2-C3: 113.3
N2-C3-C4: 129.4
C3-C4-C5: 122.6
C3-C4-C19: 120.6
C5-C4-C19: 116.7
C4-C5-C6: 119.2
C5-C6-N7: 123.7
C6-N7-C8: 118.3
N7-C8-C9: 116.3
N7-C8-C19: 121.6
C9-C8-C19: 122.0
C8-C9-O10: 107.4
C9-O10-C11: 113.3
O10-C11-C12: 106.9

O/N=C\c1ccnc(Cc2ccon2)c1:

bond: length (Å)
O1-N2: 1.393
N2=C3: 1.281
C3-C4: 1.468
C4:C5: 1.399
C5:C6: 1.388
C6:N7: 1.336
N7:C8: 1.336
C8-C9: 1.507
C9-C10: 1.495
C10:C11: 1.424
C11:C12: 1.352
C12:O13: 1.341
O13:N14: 1.394
C8:C15: 1.391
C15:C4: 1.396
N14:C10: 1.309

angle: value (degrees)
O1-N2-C3: 113.6
N2-C3-C4: 132.3
C3-C4-C5: 126.5
C3-C4-C15: 116.3
C5-C4-C15: 117.2
C4-C5-C6: 118.3
C5-C6-N7: 124.6
C6-N7-C8: 117.2
N7-C8-C9: 116.7
N7-C8-C15: 122.5
C9-C8-C15: 120.7
C8-C9-C10: 110.7
C9-C10-C11: 128.3
C9-C10-N14: 120.0